Electron affinities of radicals, computed (isolated molecules, 298.15 K, ±0.5 kcal/mol):

radical	anion	electron affinity (kcal/mol)
[C]#Cc1nc(Br)cs1	[C-]#Cc1nc(Br)cs1	87.8